# Deprotonation enthalpies (computed, isolated molecules, 298.15 K, machine-learned potential, ±0.5 kcal/mol)

## NC1CCCC2CCC12

ion formed	atom	deprotonation enthalpy (kcal/mol)
[NH-]C1CCCC2CCC12	N	393.6

## NC1CCCCCC1

ion formed	atom	deprotonation enthalpy (kcal/mol)
[NH-]C1CCCCCC1	N	394.2